**Computed bond dissociation enthalpies of c1cc2c(nn1)OCN2 (isolated molecules, 298.15 K, machine-learned potential, ±0.5 kcal/mol)**

| bond | radicals formed | bond dissociation enthalpy (kcal/mol) |
| --- | --- | --- |
| C-H | [c]1cnnc2c1NCO2 + hydrogen atom ([H]) | 112.9 |
| C-H | [c]1cc2c(nn1)OCN2 + hydrogen atom ([H]) | 108.4 |
| C-H | [CH]1Nc2ccnnc2O1 + hydrogen atom ([H]) | 89.5 |
| N-H | c1cc2c(nn1)OC[N]2 + hydrogen atom ([H]) | 80.4 |